Distorted molecules: computed positions (Å), displacements from the relaxed shape (Å), forces (kcal/mol/Å, ±0.2) and work on the way back, half of force times distance (kcal/mol); atoms in the order of the SMILES, hydrogens last

O=C[C@@H](/C=C/[C@@H]1CO1)B(O)O:

atom x y z dx dy dz Fx Fy Fz work
O1 3.497 -0.959 0.969 -0.026 -0.001 -0.011 71.2 -48.3 41.8 1.1
C2 2.656 -0.271 0.534 0.002 0.007 0.054 -25.4 41.2 -54.5 1.4
C3 1.275 -0.720 0.439 0.060 -0.023 0.029 -53.7 -8.7 11.0 1.4
C4 0.413 0.250 -0.243 0.081 -0.080 -0.025 -93.9 87.8 -6.4 7.2
C5 -0.883 0.638 0.226 0.029 0.023 0.049 64.9 -40.4 -23.4 0.1
C6 -1.802 1.581 -0.454 -0.036 -0.020 0.050 84.2 -29.2 -37.8 2.2
C7 -2.787 2.287 0.200 0.068 0.012 -0.005 -76.2 64.1 -13.0 2.2
O8 -3.110 1.083 -0.651 0.023 -0.124 0.047 -4.5 38.4 6.7 2.3
B9 1.039 -2.173 -0.237 -0.050 -0.012 0.037 -19.6 19.0 -23.4 0.1
O10 -0.046 -2.480 -1.025 -0.036 0.016 -0.036 64.3 -48.8 20.0 1.9
O11 1.949 -3.102 -0.109 -0.100 -0.013 -0.009 87.9 -9.2 42.9 4.5
H12 2.934 0.682 -0.004 0.024 -0.012 -0.028 -7.9 -6.2 13.2 0.2
H13 0.860 -0.901 1.471 -0.041 -0.010 0.028 11.1 5.4 -15.9 0.5
H14 0.755 0.876 -1.165 0.026 0.030 -0.076 -5.5 -33.0 38.1 2.0
H15 -1.359 0.051 1.027 -0.010 -0.060 -0.007 8.9 8.8 -1.9 0.3
H16 -1.341 2.129 -1.289 -0.014 0.027 0.070 -4.6 -11.7 -0.6 0.1
H17 -3.111 3.358 -0.135 0.065 0.104 -0.009 12.2 -52.5 1.5 2.3
H18 -3.054 2.137 1.192 -0.033 0.092 -0.059 -2.6 -11.8 39.2 1.7
H19 -0.677 -1.834 -1.050 -0.039 -0.061 0.013 -56.3 59.3 -4.1 0.7
H20 2.774 -2.736 0.420 -0.012 0.005 0.003 -54.6 -24.2 -33.6 -0.2

Sum of the work: 32.0 kcal/mol. Energy above the relaxed shape: 32.8 kcal/mol

FC(F)(F)[C@@H](c1ccccc1)[C@H]1CO1:

atom x y z dx dy dz Fx Fy Fz work
F1 -2.430 0.685 -2.516 -0.030 -0.028 0.020 -18.6 36.7 -51.1 0.7
C2 -1.986 0.094 -1.494 -0.009 0.013 -0.065 14.4 -36.8 100.1 3.6
F3 -1.857 -1.213 -1.807 0.043 0.005 -0.080 -5.0 11.3 9.0 0.4
F4 -2.910 0.231 -0.468 0.022 0.005 0.039 -2.0 -14.5 -26.1 0.6
C5 -0.727 0.687 -0.864 -0.071 0.026 0.092 32.2 18.5 -124.8 6.6
C6 -0.224 0.220 0.348 0.004 0.111 -0.033 30.2 -110.4 117.5 8.0
C7 0.072 -1.262 0.569 0.027 -0.015 0.000 -30.6 79.6 -50.9 1.0
C8 0.445 -1.688 1.796 -0.006 0.022 -0.019 25.5 -46.7 10.3 0.7
C9 0.652 -0.900 2.891 0.061 -0.069 0.008 -21.7 105.6 -2.3 4.3
C10 0.400 0.517 2.722 0.080 -0.003 0.018 -11.9 -14.9 -7.9 0.5
C11 -0.040 1.063 1.467 0.048 0.079 0.009 31.6 -144.6 12.7 4.9
C12 0.406 0.518 -1.976 0.025 -0.022 0.079 -60.0 75.2 -80.3 4.7
C13 1.834 0.528 -1.799 0.024 0.043 -0.039 -3.2 -27.9 86.9 2.3
O14 1.028 -0.664 -2.177 -0.066 0.023 -0.013 35.1 -22.1 10.2 1.5
H15 -0.897 1.748 -0.837 -0.036 0.020 0.000 -6.1 13.9 1.6 -0.2
H16 -0.075 -1.957 -0.276 -0.025 -0.024 -0.018 4.2 11.8 16.1 0.3
H17 0.710 -2.724 1.929 0.051 0.038 -0.020 -6.2 -8.7 -4.4 0.3
H18 0.894 -1.203 3.886 -0.012 -0.004 0.036 5.4 -13.9 3.2 -0.1
H19 0.393 1.177 3.603 -0.028 -0.034 0.075 6.7 -8.1 -12.2 0.4
H20 -0.306 1.986 1.285 -0.004 -0.050 -0.037 -24.4 112.7 -2.0 2.7
H21 0.136 1.008 -3.053 0.063 0.055 -0.044 -1.5 -20.5 60.1 1.9
H22 2.111 0.490 -0.650 -0.022 0.008 0.077 0.8 0.1 -61.1 2.4
H23 2.511 0.884 -2.542 -0.002 0.023 -0.051 5.2 3.7 -4.7 -0.2

Sum of the work: 47.6 kcal/mol. Energy above the relaxed shape: 48.6 kcal/mol

N#CC[C@@H]1CCC=C[C@@H]1B(O)O:

atom x y z dx dy dz Fx Fy Fz work
N1 3.127 1.188 2.601 0.058 -0.011 0.017 -88.6 6.6 -65.1 3.2
C2 2.156 1.303 1.895 -0.006 -0.070 0.009 46.9 11.0 41.3 0.3
C3 0.917 1.576 0.997 -0.091 0.032 -0.007 133.6 -80.3 -66.8 7.1
C4 0.212 0.260 0.714 -0.037 0.033 -0.105 9.8 -21.1 126.2 7.2
C5 1.092 -0.800 0.076 -0.001 0.020 -0.023 -28.8 -25.4 -4.1 0.2
C6 0.484 -2.240 0.120 0.086 -0.062 0.010 -114.9 119.7 85.1 8.2
C7 -1.093 -2.051 -0.162 -0.018 0.015 -0.005 41.4 23.2 10.4 0.2
C8 -1.740 -0.845 -0.185 0.000 0.061 -0.035 -7.6 -82.9 8.4 2.7
C9 -1.148 0.439 0.121 -0.062 0.009 0.046 34.4 -0.4 -42.9 2.1
B10 -0.899 1.210 -1.201 0.027 0.005 0.106 -16.0 -13.9 -102.0 5.7
O11 -0.754 2.550 -1.240 0.021 -0.010 0.054 10.4 36.0 -74.3 2.1
O12 -0.906 0.563 -2.538 0.019 -0.004 -0.029 4.8 9.8 72.4 1.0
H13 1.350 1.969 0.030 -0.010 0.040 -0.018 -8.7 -1.5 23.9 0.2
H14 0.320 2.251 1.380 -0.036 -0.057 -0.049 -65.2 77.8 49.6 2.3
H15 0.060 -0.052 1.889 0.049 0.109 0.074 -1.1 -1.7 -60.1 2.3
H16 1.290 -0.484 -0.925 0.034 0.009 0.009 -0.1 -0.8 -24.9 0.1
H17 2.038 -0.896 0.512 -0.038 0.005 -0.053 32.7 10.6 23.8 1.2
H18 0.527 -2.673 1.137 -0.015 -0.015 0.054 9.6 2.1 -14.6 0.5
H19 0.813 -2.815 -0.590 -0.047 0.030 0.030 51.9 -77.4 -84.4 3.6
H20 -1.603 -2.987 -0.290 0.018 -0.002 0.037 -12.0 -1.2 -5.7 0.2
H21 -2.802 -0.934 -0.357 0.005 -0.023 -0.016 -4.1 8.4 -2.4 0.1
H22 -1.786 1.058 0.672 -0.049 0.016 -0.037 -19.5 18.3 29.9 -0.1
H23 -0.649 2.893 -2.245 0.045 -0.024 -0.065 -8.5 -31.4 82.3 2.5
H24 -0.987 -0.398 -2.383 0.070 -0.018 0.023 -0.6 14.6 -6.1 0.2

Sum of the work: 53.1 kcal/mol. Energy above the relaxed shape: 53.8 kcal/mol

CS[C@@H]1C[C@@H]1/C=C/N(C)C:

atom x y z dx dy dz Fx Fy Fz work
C1 0.975 2.010 2.232 0.005 -0.026 0.010 -39.3 -24.8 9.1 -0.3
S2 -0.866 2.165 2.107 -0.040 -0.006 -0.041 16.1 3.8 6.0 0.5
C3 -0.990 2.545 0.389 0.021 0.013 -0.036 16.6 18.0 12.5 -0.1
C4 -2.162 2.035 -0.293 0.050 0.062 -0.010 -73.3 -63.8 16.3 3.9
C5 -0.792 1.437 -0.622 0.052 -0.010 0.005 -23.8 28.5 -11.1 0.8
C6 -0.470 0.055 -0.220 -0.012 -0.018 0.038 65.6 40.0 -102.9 2.7
C7 0.473 -0.586 -0.969 0.046 0.047 0.008 -47.7 -62.0 92.7 2.2
N8 0.974 -1.891 -0.673 0.026 -0.007 -0.005 -31.5 20.4 37.0 0.6
C9 0.335 -2.618 0.502 -0.021 -0.065 0.035 39.6 72.5 -24.5 3.2
C10 1.118 -2.681 -1.834 -0.032 0.073 -0.023 54.2 -98.6 67.3 5.2
H11 1.276 1.244 1.517 -0.038 -0.011 -0.031 4.3 0.1 5.8 0.2
H12 1.375 2.949 1.987 -0.065 -0.034 0.022 17.6 25.9 -4.0 1.1
H13 1.158 1.737 3.280 -0.075 -0.039 0.035 4.8 1.1 -11.4 0.4
H14 -0.695 3.535 0.045 0.003 0.008 -0.090 6.2 -3.3 9.3 0.4
H15 -2.783 2.620 -0.995 -0.060 0.013 -0.002 18.2 -7.4 9.3 0.6
H16 -2.834 1.281 0.356 0.015 -0.033 0.067 34.6 42.6 -34.8 1.6
H17 -0.420 1.894 -1.546 0.001 0.090 0.013 6.7 -20.2 4.6 0.9
H18 -0.897 -0.295 0.612 -0.002 0.037 -0.033 -31.2 -32.8 68.6 1.7
H19 0.783 -0.270 -1.877 -0.055 -0.061 0.010 24.6 32.6 -57.7 2.0
H20 0.481 -2.003 1.395 0.029 -0.073 0.040 -4.4 1.3 -4.7 0.2
H21 0.856 -3.497 0.672 -0.029 -0.009 0.031 22.2 -40.7 0.5 0.1
H22 -0.683 -2.796 0.349 0.026 -0.023 0.036 -39.9 -6.7 -7.3 0.6
H23 1.621 -2.212 -2.570 -0.016 -0.016 0.038 37.0 45.0 -55.5 1.7
H24 0.292 -3.165 -2.246 0.085 -0.005 -0.049 -46.8 -10.6 -11.2 1.7
H25 1.834 -3.593 -1.544 0.040 -0.009 -0.018 -30.4 39.2 -14.0 0.7

Sum of the work: 32.5 kcal/mol. Energy above the relaxed shape: 33.0 kcal/mol

C1OO[C@@H]1[C@H]1CO1:

atom x y z dx dy dz Fx Fy Fz work
C1 -1.150 1.494 0.144 -0.044 0.022 0.079 116.5 -5.8 -72.6 5.5
O2 -0.149 2.444 0.703 0.053 -0.024 0.109 -113.5 60.6 -13.2 4.5
O3 0.854 1.550 0.775 0.000 0.131 0.029 37.8 -127.6 1.4 8.3
C4 -0.147 0.350 0.566 -0.016 -0.041 0.090 18.0 97.8 -93.6 6.4
C5 0.283 -0.640 -0.458 -0.068 -0.073 0.101 5.4 83.5 -119.1 9.2
C6 1.041 -1.785 -0.128 0.073 0.047 0.037 -33.8 -50.0 32.9 1.8
O7 -0.491 -1.782 -0.723 -0.106 0.007 -0.097 42.1 -1.6 44.6 4.4
H8 -1.231 1.607 -1.007 -0.006 0.026 0.007 11.8 -3.3 38.9 -0.1
H9 -2.103 1.505 0.466 -0.034 0.006 -0.101 -66.3 7.7 46.3 1.2
H10 -0.459 -0.117 1.382 -0.052 0.025 -0.006 -17.9 -40.6 95.4 0.3
H11 0.536 -0.076 -1.627 -0.072 0.058 -0.107 -8.7 -30.3 85.3 5.1
H12 1.653 -2.225 -0.935 -0.011 0.084 -0.095 -1.8 2.3 28.5 1.2
H13 1.012 -2.080 1.044 -0.072 -0.024 0.156 10.3 7.3 -74.7 6.3

Sum of the work: 54.2 kcal/mol. Energy above the relaxed shape: 58.9 kcal/mol